## Computed geometry (gas phase, Å, at the energy minimum)

19
C5H9F3OSi
H 0.4190 0.4651 3.5083
C 1.9126 -0.0100 2.0917
C -0.1639 0.5930 -1.2896
F 2.6299 -0.7272 2.9620
C -1.0549 0.2756 -2.4503
H -1.2212 -1.2608 0.4396
O -0.3060 0.7765 1.6334
F 2.4454 1.2073 2.0252
F 2.0546 -0.5757 0.8850
H -1.8411 0.9901 -2.6679
H 0.1256 -1.0201 2.5784
Si -1.0759 0.2034 0.2895
H -2.3978 0.8528 0.2579
H -0.2095 -1.5775 -2.9961
C 0.4609 0.0181 2.5164
H 0.1145 1.6488 -1.2840
H -1.6696 -1.0280 -3.9879
C -0.9764 -0.8369 -3.1821
H 0.7537 0.0056 -1.3295

Structure: C=CC[SiH2]OCC(F)(F)F

20
C5H11NO2Si
O -0.8949 -0.6485 -0.4979
C -0.4722 0.4891 -2.6009
H 2.0194 1.5611 0.9657
O 0.2353 0.7999 -3.5395
H -2.1755 1.4486 -3.1481
H -1.7730 -1.5697 1.6263
H -0.1737 -2.9282 0.4090
C 0.6105 0.5927 2.2037
H 1.0242 -1.4577 2.6773
H 0.9339 0.1575 -1.0626
C 0.8801 -0.8216 1.7983
H 1.7976 -0.8851 1.2085
H -2.2678 0.5735 -1.6372
H -0.1725 0.7425 2.9397
H 0.9665 2.6592 2.0132
N -1.7585 0.8612 -2.4512
H 0.4471 -1.3000 -1.9444
Si -0.5377 -1.5567 0.8265
C 1.2296 1.6603 1.6994
C 0.0817 -0.3783 -1.4859

Structure: C=CC[SiH2]OCC(N)=O